Calculated heats of reaction (gas phase, 298.15 K, ±0.7 kcal/mol)

reaction	type	heat of reaction (kcal/mol)	Gibbs energy of reaction (kcal/mol)
CCc1nccc(F)n1 + chlorine, ClCl -> CCc1nc(F)cc(Cl)n1 + hydrogen chloride, Cl	chlorination of the aromatic ring	-30.1	-29.6
COc1ccnc(O)n1 + nitric acid, O[N+](=O)[O-] -> COc1nc(O)ncc1[N+](=O)[O-] + water, O	nitration of the aromatic ring with nitric acid	-22.6	-21.3
COc1nccc(N)n1 + nitric acid, O[N+](=O)[O-] -> COc1ncc([N+](=O)[O-])c(N)n1 + water, O	nitration of the aromatic ring with nitric acid	-31.2	-29.7
COc1nccc(S)n1 + nitric acid, O[N+](=O)[O-] -> COc1ncc([N+](=O)[O-])c(S)n1 + water, O	nitration of the aromatic ring with nitric acid	-24.4	-22.8
CSc1ccnc(N)n1 + chlorine, ClCl -> CSc1cc(Cl)nc(N)n1 + hydrogen chloride, Cl	chlorination of the aromatic ring	-31.1	-30.7
CSc1nccc(O)n1 + chlorine, ClCl -> CSc1nc(O)cc(Cl)n1 + hydrogen chloride, Cl	chlorination of the aromatic ring	-30.5	-30.1
Cc1nccc(O)n1 + chlorine, ClCl -> Oc1ccnc(CCl)n1 + hydrogen chloride, Cl	chlorination of a saturated carbon	-25.1	-24.2
Fc1nccc(Br)n1 + nitric acid, O[N+](=O)[O-] -> O=[N+]([O-])c1cnc(F)nc1Br + water, O	nitration of the aromatic ring with nitric acid	-18.9	-17.6